Computed heats of reaction (gas phase, 298.15 K, ±0.02 eV)

| reaction | reaction enthalpy (eV) |
| --- | --- |
| C=C=CC(N)=O + water (O) → C=C=CC(=O)O + ammonia (N) | 0.090 |
| C=C=CC(N)=O + 1,3-butadiene (C=CC=C) → NC(=O)C=C1CC=CCC1 | -2.196 |
| C=C=CC1CCC1 + hydrogen ([H][H]) → C=C=CC(C)CC | -1.531 |
| C=C=CC1CCC1 + hydrogen chloride (Cl) → ClCC=CC1CCC1 | -1.078 |
| C=C=CC=C + hydrogen ([H][H]) → C=C=CCC | -1.170 |
| C=C=CC=C + bromine (BrBr) → C=C=CC(Br)CBr | -1.099 |
| C=C=CC=O + hydrogen ([H][H]) → C=C=CCO | -0.594 |
| C=C=CC=O + 1,3-butadiene (C=CC=C) → C=C1CC=CCC1C=O | -2.073 |
| C=C=CCC(=O)O + hydrogen ([H][H]) → C=CCCC(=O)O | -1.739 |
| C=C=CCC(=O)O + methane (C) → C=C=CCC + formic acid (O=CO) | 0.368 |
| C=C=CCCl + water (O) → C=CC(O)CCl | -0.951 |
| C=C=CCCl + 1,3-butadiene (C=CC=C) → C=C1CC=CCC1CCl | -2.265 |
| C=C=CCOC + water (O) → C=C(O)CCOC | -1.245 |
| C=C=CCOC + 1,3-butadiene (C=CC=C) → C=C1CC=CCC1COC | -2.241 |
| C=C=CCl + water (O) → CC(O)=CCl | -1.420 |
| C=C=CCl + 1,3-butadiene (C=CC=C) → ClC=C1CC=CCC1 | -2.392 |